**Isomers of C5H10N2O (calculated, gas phase, 298.15 K, from a machine-learned potential, ±0.18 kcal/mol)**

isomer: enthalpy above the lowest of these (kcal/mol)
NC[C@H]1C[C@@H]1C(N)=O: 0.0
NC[C@H]1C[C@H]1C(N)=O: 0.7